Reaction thermochemistry (calculated, gas phase, 298.15 K, machine-learned potential, ±4 kJ/mol):

reaction	type	ΔH (kJ/mol)	ΔG (kJ/mol)
OCCc1c(OCC2CC2)oc(OC(F)(F)F)c1Br + methane, C → methylcyclopropane, CC1CC1 + COc1oc(OC(F)(F)F)c(Br)c1CCO	exchange of groups with methane	27.8	15.3
OCCc1c(OCC2CC2)oc(OC(F)(F)F)c1Br + hydrogen, [H][H] → CCCCOc1oc(OC(F)(F)F)c(Br)c1CCO	opening of the three-membered ring with hydrogen	-150.8	-116.5
OCCc1c(OCC2CC2)oc(OC(F)(F)F)c1Br + hydrogen chloride, Cl → OCCc1c(OCC2CC2)oc(OC(F)(F)F)c1Cl + hydrogen bromide, Br	exchange of bromine for chlorine	6.3	7.3
OCCc1c(OCC2CC2)oc(OC(F)(F)F)c1Br + chlorine, ClCl → OCC(Cl)c1c(OCC2CC2)oc(OC(F)(F)F)c1Br + hydrogen chloride, Cl	chlorination of a saturated carbon	-120.4	-117.4
OCCc1c[nH]c2c1SCC2 + hydrogen peroxide, OO → O=S1CCc2[nH]cc(CCO)c21 + water, O	oxidation of the sulfur atom with hydrogen peroxide	-231.0	-222.4
OCCc1c[nH]c2c1SCC2 + nitric acid, O[N+](=O)[O-] → O=[N+]([O-])c1[nH]c2c(c1CCO)SCC2 + water, O	nitration of the aromatic ring with nitric acid	-136.4	-128.2
OCCc1c[nH]c2c1SCC2 + methane, C → CCc1c[nH]c2c1SCC2 + methanol, CO	exchange of groups with methane	31.9	21.8
OCCc1c[nH]c2c1SCC2 + chlorine, ClCl → OCCc1c[nH]c2c1SC(Cl)C2 + hydrogen chloride, Cl	chlorination of a saturated carbon	-120.7	-118.1
OCCc1c[nH]nc1C(OCC=NO)OC1CCN1 + methane, C → C=NO + CCOC(OC1CCN1)c1n[nH]cc1CCO	exchange of groups with methane	40.4	24.6
OCCc1c[nH]nc1C(OCC=NO)OC1CCN1 + chlorine, ClCl → OCCc1c[nH]nc1C(OC(Cl)C=NO)OC1CCN1 + hydrogen chloride, Cl	chlorination of a saturated carbon	-102.1	-99.2
OCCc1c[nH]nc1C(OCC=NO)OC1CCN1 + nitric acid, O[N+](=O)[O-] → O=[N+]([O-])c1[nH]nc(C(OCC=NO)OC2CCN2)c1CCO + water, O	nitration of the aromatic ring with nitric acid	-96.1	-84.3
OCCc1c[nH]nc1C(OCC=NO)OC1CCN1 + chlorine, ClCl → OCCc1c(C(OCC=NO)OC2CCN2)n[nH]c1Cl + hydrogen chloride, Cl	chlorination of the aromatic ring	-84.9	-90.6